## Heats of reaction, computed (gas phase, 298.15 K, machine-learned potential, ±0.5 kcal/mol)

reaction,type,reaction enthalpy (kcal/mol)
CC=CCC(F)(F)F + Br (hydrogen bromide) -> CC(Br)CCC(F)(F)F,addition of hydrogen bromide to the C=C bond,-17.6
CC=CCC(N)=O + C (methane) -> C=CCC(N)=O + CC (ethane),exchange of groups with methane,6.3
CC=CCC1CC1 + C (methane) -> C=CCC1CC1 (allylcyclopropane) + CC (ethane),exchange of groups with methane,5.1
CC=CCC=O + CN (methylamine) -> CC=CCC=NC + O (water),imine formation with methylamine,-5.1
CC=CCCC#N + O (water) -> CCC(O)CCC#N,addition of water to the C=C bond,-11.1
CC=CCCN + Cl (hydrogen chloride) -> CC(Cl)CCCN,addition of hydrogen chloride to the C=C bond,-15.6